Conformers, calculated (isolated molecules, atoms numbered as in the SMILES, hydrogens last, from a machine-learned potential, ±0.1 kcal/mol):

C[Si](C)(C)N1CCC[C@H]2[C@H](S(C)(=O)=O)NC[C@]21Cl:

conformer,shape,relative energy (kcal/mol)
1,C1-Si2-N5-C6 -68°; C9-C10-S11-C12 170°,0.00
2,C1-Si2-N5-C6 -22°; C9-C10-S11-C12 70°,4.41
3,C1-Si2-N5-C6 52°; C9-C10-S11-C12 52°,4.41
4,C1-Si2-N5-C6 173°; C9-C10-S11-C12 -168°,4.80

C[Si](C)(C)N1CCC[C@H]2[C@@H](S(C)(=O)=O)NC[C@]21Cl:

conformer,shape,relative energy (kcal/mol)
1,C1-Si2-N5-C6 -38°; C9-C10-S11-C12 180°,0.00
2,C1-Si2-N5-C6 -95°; C9-C10-S11-C12 -180°,0.54
3,C1-Si2-N5-C6 50°; C9-C10-S11-C12 -167°,1.25
4,C1-Si2-N5-C6 -19°; C9-C10-S11-C12 -81°,4.83
5,C1-Si2-N5-C6 136°; C9-C10-S11-C12 176°,5.39

C[Si](C)(C)N1CCCCC[C@H]1O[C@H](CN[C@H]1CS1)c1ccoc1:

conformer,shape,relative energy (kcal/mol)
1,C1-Si2-N5-C6 -25°; C10-C11-O12-C13 -161°; C11-O12-C13-C14 -161°; O12-C13-C14-N15 180°; C13-C14-N15-C16 -177°,0.00
2,C1-Si2-N5-C6 174°; C10-C11-O12-C13 -60°; C11-O12-C13-C14 -90°; O12-C13-C14-N15 72°; C13-C14-N15-C16 -174°,3.85
3,C1-Si2-N5-C6 165°; C10-C11-O12-C13 -169°; C11-O12-C13-C14 -169°; O12-C13-C14-N15 177°; C13-C14-N15-C16 86°,5.59
4,C1-Si2-N5-C6 56°; C10-C11-O12-C13 -172°; C11-O12-C13-C14 -153°; O12-C13-C14-N15 64°; C13-C14-N15-C16 73°,6.22
5,C1-Si2-N5-C6 -68°; C10-C11-O12-C13 -77°; C11-O12-C13-C14 -99°; O12-C13-C14-N15 169°; C13-C14-N15-C16 -76°,7.53

C[Si](C)(C)N1CCCCC[C@H]1O[C@@H](CN[C@H]1CS1)c1ccoc1:

conformer,shape,relative energy (kcal/mol)
1,C1-Si2-N5-C6 -63°; C10-C11-O12-C13 -93°; C11-O12-C13-C14 91°; O12-C13-C14-N15 45°; C13-C14-N15-C16 -165°; hydrogen bond N15-H···O12 2.18 Å,0.00
2,C1-Si2-N5-C6 61°; C10-C11-O12-C13 -170°; C11-O12-C13-C14 87°; O12-C13-C14-N15 51°; C13-C14-N15-C16 -174°,0.91
3,C1-Si2-N5-C6 179°; C10-C11-O12-C13 -172°; C11-O12-C13-C14 72°; O12-C13-C14-N15 48°; C13-C14-N15-C16 -169°,1.35
4,C1-Si2-N5-C6 -139°; C10-C11-O12-C13 -56°; C11-O12-C13-C14 -179°; O12-C13-C14-N15 -53°; C13-C14-N15-C16 -57°,1.40

C[Si](C)(C)N/C(=N/OC(=O)O)n1nnnc1C#N:

conformer,shape,relative energy (kcal/mol)
1,C1-Si2-N5-C6 -61°; Si2-N5-C6-N7 -3°; C6-N7-O8-C9 156°; N7-O8-C9-O10 -4°; O8-C9-O11-H29 177°,0.00
2,C1-Si2-N5-C6 -69°; Si2-N5-C6-N7 12°; C6-N7-O8-C9 -173°; N7-O8-C9-O10 -179°; O8-C9-O11-H29 0°; hydrogen bond O11-H···N7 1.87 Å,1.16
3,C1-Si2-N5-C6 -144°; Si2-N5-C6-N7 157°; C6-N7-O8-C9 161°; N7-O8-C9-O10 -3°; O8-C9-O11-H29 178°,1.55
4,C1-Si2-N5-C6 66°; Si2-N5-C6-N7 -4°; C6-N7-O8-C9 -170°; N7-O8-C9-O10 14°; O8-C9-O11-H29 10°; hydrogen bond O11-H···N18 2.19 Å,1.58

C[Si](C)(C)N/C(=N\OC(=O)O)n1nnnc1C#N:

conformer,shape,relative energy (kcal/mol)
1,C1-Si2-N5-C6 63°; Si2-N5-C6-N7 1°; C6-N7-O8-C9 178°; N7-O8-C9-O10 180°; O8-C9-O11-H29 0°; hydrogen bond N5-H···N13 2.16 Å; hydrogen bond O11-H···N7 1.91 Å,0.00
2,C1-Si2-N5-C6 -31°; Si2-N5-C6-N7 164°; C6-N7-O8-C9 -177°; N7-O8-C9-O10 -179°; O8-C9-O11-H29 0°; hydrogen bond O11-H···N7 1.89 Å,1.33
3,C1-Si2-N5-C6 -66°; Si2-N5-C6-N7 3°; C6-N7-O8-C9 -178°; N7-O8-C9-O10 180°; O8-C9-O11-H29 180°; hydrogen bond N5-H···N13 2.14 Å,3.48